Computed geometry and vibrations (isolated molecules, Å, at the energy minimum)

CS(=O)(=O)C=C=O, C3H4O3S:

11
C3H4O3S
H 0.43 -1.16 -1.68
O 2.05 0.30 0.16
S 0.67 0.08 0.45
H 0.18 2.33 0.70
O 0.24 -0.34 1.76
C -0.20 1.55 0.03
H 0.01 1.80 -1.00
C 0.07 -1.11 -0.67
H -1.26 1.39 0.20
C -0.75 -2.03 -0.19
O -1.46 -2.82 0.24

Harmonic vibrations (cm^-1): 70, 131, 225, 270, 302, 367, 449, 482, 536, 568, 588, 776, 827, 982, 983, 1091, 1182, 1322, 1357, 1395, 1462, 1463, 2214, 3063, 3168, 3181, 3249
Zero-point energy: 189.6 kJ/mol
Entropy at 298.15 K (vibrations below 60 cm^-1 counted as 60): 355.9 J/(mol K)
Rotational constants (GHz): 4.567, 1.541, 1.527

C=Cc1cccc([C@](C)(CO)CNO)c1, C12H17NO2:

32
C12H17NO2
C 1.66 -1.43 -0.21
H 1.92 -1.79 -1.19
H -0.08 0.08 -3.41
C 1.04 -0.52 2.35
C -0.35 0.65 4.09
O -3.72 0.23 -1.82
H 0.15 -1.49 -2.63
H 1.47 -0.32 -2.72
H -0.35 0.78 1.37
H -2.17 0.03 -2.97
C 2.32 -1.95 0.89
C 0.68 -0.44 -0.06
C -1.55 -0.05 -1.04
H -1.87 0.42 -0.11
H 1.37 1.81 -1.30
C -0.04 0.18 -1.25
H 1.43 -0.37 4.48
H 2.53 -1.90 3.03
O -0.24 2.38 -2.38
C 0.39 0.00 1.23
H -0.49 0.93 5.12
H 3.08 -2.71 0.76
C 2.02 -1.49 2.17
H -1.75 -1.12 -0.95
C 0.72 -0.07 3.72
H -1.18 2.17 -2.41
C 0.40 -0.43 -2.58
H -0.07 2.14 -0.33
C 0.28 1.69 -1.27
H -1.11 0.95 3.38
N -2.35 0.55 -2.11
H -4.15 1.09 -1.81

Harmonic vibrations (cm^-1): 29, 59, 76, 98, 113, 129, 166, 189, 213, 253, 283, 291, 309, 321, 338, 352, 368, 428, 435, 460, 488, 549, 574, 631, 650, 691, 725, 754, 810, 818, 895, 911, 916, 926, 928, 943, 978, 995, 1001, 1016, 1018, 1055, 1066, 1077, 1092, 1113, 1133, 1182, 1196, 1209, 1234, 1278, 1284, 1304, 1318, 1335, 1352, 1365, 1388, 1393, 1417, 1456, 1463, 1469, 1486, 1498, 1507, 1518, 1524, 1531, 1626, 1650, 1682, 3010, 3016, 3039, 3086, 3105, 3114, 3129, 3152, 3159, 3177, 3189, 3195, 3219, 3246, 3489, 3704, 3835
Zero-point energy: 718.9 kJ/mol
Entropy at 298.15 K (vibrations below 60 cm^-1 counted as 60): 514.3 J/(mol K)
Rotational constants (GHz): 0.860, 0.360, 0.310

O=C(Oc1ncn[nH]1)[C@H]1NC[C@H]2CCCC[C@H]21, C11H16N4O2:

33
C11H16N4O2
H 0.27 3.41 -1.91
C -0.24 0.65 -1.15
N -2.02 0.28 0.42
H -0.56 4.07 -0.51
C -0.02 3.19 -0.88
H -1.02 1.94 1.30
H -0.01 0.53 -2.21
H 1.02 2.90 1.00
H -1.71 2.12 -1.65
C 1.26 2.97 -0.07
C 1.03 0.49 -0.33
C 1.96 1.69 -0.51
H -1.73 -0.18 1.27
H 1.92 3.82 -0.18
O -0.59 -2.49 -1.41
H -2.56 2.33 0.54
H 1.02 -5.24 3.22
C 0.69 -4.69 2.36
C -0.07 -3.17 1.18
N 0.77 -5.20 1.15
N 0.18 -3.43 2.44
C -1.36 -0.33 -0.73
C -0.83 -1.72 -0.52
N 0.27 -4.20 0.38
H 2.25 1.77 -1.56
C -0.94 1.98 -0.87
O -0.61 -1.99 0.79
H 0.18 -4.25 -0.62
H 2.88 1.54 0.06
C -1.67 1.71 0.45
H -2.07 -0.42 -1.56
H 0.78 0.39 0.73
H 1.55 -0.43 -0.62

Harmonic vibrations (cm^-1): 29, 35, 55, 86, 124, 134, 165, 185, 235, 285, 304, 342, 360, 388, 417, 458, 489, 562, 590, 609, 610, 694, 709, 740, 750, 776, 797, 819, 838, 872, 877, 905, 925, 942, 957, 973, 982, 1001, 1040, 1060, 1068, 1069, 1088, 1115, 1120, 1141, 1158, 1178, 1213, 1222, 1227, 1254, 1271, 1282, 1285, 1302, 1314, 1319, 1329, 1345, 1357, 1359, 1376, 1387, 1391, 1408, 1416, 1441, 1480, 1489, 1495, 1497, 1508, 1534, 1536, 1594, 1803, 3019, 3021, 3023, 3030, 3034, 3038, 3042, 3059, 3069, 3074, 3080, 3082, 3088, 3279, 3583, 3668
Zero-point energy: 733.8 kJ/mol
Entropy at 298.15 K (vibrations below 60 cm^-1 counted as 60): 499.9 J/(mol K)
Rotational constants (GHz): 1.087, 0.255, 0.244

O=C(Oc1ncn[nH]1)[C@H]1NC[C@H]2CCCC[C@@H]21, C11H16N4O2:

33
C11H16N4O2
C -1.03 0.74 -1.82
O 1.96 -0.49 1.16
H -2.99 1.20 -2.62
C -0.63 1.39 0.58
C 1.65 -1.04 -0.05
H -2.57 0.69 1.15
N 2.69 -0.75 3.35
N 2.73 -2.56 2.12
H -0.60 1.71 -2.11
H -0.18 1.10 1.53
H -0.15 2.33 0.27
H 1.27 -1.38 -2.41
N 0.93 -0.44 -2.32
N 3.19 -2.97 3.33
C -2.13 1.61 0.74
H -0.88 -0.60 -0.17
C -2.53 0.90 -1.67
C -0.40 0.34 -0.49
H 1.66 0.91 -0.85
C 1.04 0.01 -0.93
H -1.04 -1.25 -2.62
H -2.47 2.91 -0.93
H -0.53 -0.04 -3.80
H -2.97 -0.06 -1.39
H 2.63 -3.18 1.33
H -2.32 2.40 1.46
C 3.15 -1.85 4.02
C -2.82 1.94 -0.59
O 1.82 -2.19 -0.32
H 3.46 -1.81 5.05
C 2.45 -1.26 2.17
H -3.90 2.03 -0.43
C -0.48 -0.32 -2.75

Harmonic vibrations (cm^-1): 27, 37, 47, 85, 107, 159, 168, 196, 267, 292, 325, 334, 344, 382, 399, 420, 481, 485, 572, 600, 607, 695, 708, 737, 739, 750, 814, 827, 858, 873, 888, 906, 941, 963, 972, 976, 982, 1027, 1060, 1071, 1080, 1100, 1110, 1117, 1127, 1137, 1162, 1181, 1202, 1218, 1228, 1234, 1248, 1279, 1286, 1297, 1309, 1318, 1325, 1346, 1351, 1373, 1376, 1380, 1388, 1404, 1419, 1441, 1482, 1491, 1493, 1498, 1508, 1530, 1535, 1594, 1799, 2978, 2992, 3006, 3018, 3021, 3024, 3027, 3030, 3075, 3081, 3084, 3089, 3090, 3279, 3557, 3674
Zero-point energy: 732.8 kJ/mol
Entropy at 298.15 K (vibrations below 60 cm^-1 counted as 60): 500.6 J/(mol K)
Rotational constants (GHz): 0.997, 0.259, 0.218

O=C(Oc1ncn[nH]1)[C@H]1NC[C@@H]2CCCC[C@H]21, C11H16N4O2:

33
C11H16N4O2
H -0.72 -1.80 0.89
O 1.85 -0.71 1.26
H -2.79 1.77 -1.94
H 0.87 2.83 0.89
N 0.02 2.41 1.24
H -0.47 1.25 -1.21
N 3.82 -0.93 -0.11
N 3.20 -2.60 1.16
H -2.20 -2.40 -1.03
C -2.59 -0.37 -1.68
C 1.51 0.51 0.77
H -3.04 -1.41 0.15
H -0.10 -1.16 -0.62
C -1.27 1.35 -0.46
H -2.00 2.91 0.82
H -1.84 0.39 1.35
C -2.25 -1.40 -0.60
C -2.60 1.06 -1.14
H -3.56 -0.61 -2.12
H -3.40 1.17 -0.40
H 0.22 0.66 2.42
C -1.00 0.34 0.65
H 4.85 -3.80 0.51
C 0.21 0.97 1.38
C 4.33 -2.87 0.45
C 2.92 -1.38 0.78
O 2.16 1.11 -0.04
C -1.08 2.66 0.28
H -1.85 -0.44 -2.48
C -0.92 -1.08 0.10
H 3.83 -0.04 -0.57
H -0.84 3.50 -0.37
N 4.75 -1.89 -0.33

Harmonic vibrations (cm^-1): 30, 36, 39, 89, 125, 145, 160, 202, 270, 298, 328, 335, 336, 371, 398, 423, 478, 507, 583, 603, 645, 697, 709, 738, 740, 763, 810, 823, 858, 861, 890, 907, 921, 951, 967, 972, 973, 1007, 1056, 1070, 1075, 1091, 1107, 1111, 1125, 1140, 1165, 1180, 1197, 1214, 1232, 1237, 1260, 1278, 1279, 1306, 1310, 1316, 1327, 1332, 1362, 1374, 1379, 1380, 1390, 1405, 1417, 1441, 1489, 1491, 1493, 1495, 1506, 1521, 1534, 1594, 1795, 2995, 3007, 3016, 3019, 3022, 3027, 3030, 3067, 3074, 3081, 3084, 3088, 3103, 3278, 3556, 3674
Zero-point energy: 733.2 kJ/mol
Entropy at 298.15 K (vibrations below 60 cm^-1 counted as 60): 498.9 J/(mol K)
Rotational constants (GHz): 0.921, 0.285, 0.246